Calculated geometry and vibrations (isolated molecules, Å, at the energy minimum):

CO/C(=N/O)c1cccc([C@@H](Oc2nnn[nH]2)N(C)C)c1, C12H16N6O3

Frequencies (harmonic, cm-1): 13, 19, 30, 42, 83, 94, 96, 108, 144, 178, 195, 215, 219, 232, 234, 254, 277, 297, 311, 318, 341, 347, 372, 394, 419, 437, 494, 506, 516, 584, 600, 658, 663, 681, 715, 717, 748, 759, 800, 820, 855, 887, 929, 944, 960, 1000, 1006, 1010, 1018, 1042, 1045, 1076, 1077, 1102, 1114, 1125, 1138, 1152, 1184, 1187, 1191, 1223, 1231, 1244, 1284, 1308, 1340, 1345, 1348, 1382, 1392, 1396, 1420, 1447, 1467, 1473, 1481, 1488, 1492, 1496, 1504, 1510, 1513, 1518, 1530, 1624, 1634, 1660, 1697, 2984, 2997, 3053, 3088, 3093, 3103, 3130, 3139, 3141, 3169, 3190, 3206, 3218, 3261, 3680, 3846
Zero-point energy: 184.0 kcal/mol
Entropy at 298.15 K (vibrations below 60 cm^-1 counted as 60): 608.8 J/(mol K)
Rotational constants (GHz): 0.455, 0.195, 0.149

37
CO/C(=N/O)c1cccc([C@@H](Oc2nnn[nH]2)N(C)C)c1
C -4.8085 -2.8034 -0.2614
O -3.6462 -2.2225 -0.8478
C -3.0610 -1.2302 -0.1460
N -3.5669 -0.9228 0.9898
O -2.8971 0.1505 1.6099
C -1.9123 -0.6374 -0.8624
C -1.9500 -0.5819 -2.2554
C -0.8841 -0.0307 -2.9550
C 0.2277 0.4473 -2.2751
C 0.2833 0.3715 -0.8833
C 1.4873 0.9502 -0.1777
O 1.4545 0.4479 1.2247
C 1.5648 1.3619 2.1685
N 1.7401 2.6578 2.0693
N 1.7807 3.1126 3.3583
N 1.6415 2.1560 4.2012
N 1.5027 1.0271 3.4658
N 2.7095 0.6386 -0.8118
C 3.0099 -0.7830 -0.8976
C 3.8386 1.3946 -0.2919
C -0.7902 -0.1613 -0.1803
H -4.5673 -3.2531 0.6994
H -5.1380 -3.5588 -0.9660
H -5.5795 -2.0503 -0.1131
H -3.4694 0.3216 2.3603
H -2.8102 -0.9686 -2.7805
H -0.9192 0.0230 -4.0337
H 1.0637 0.8704 -2.8137
H 1.4010 2.0326 -0.1003
H 1.3641 0.1309 3.8953
H 3.8650 -0.9192 -1.5569
H 2.1614 -1.3198 -1.3147
H 3.2532 -1.2136 0.0802
H 4.1402 1.0608 0.7088
H 3.5818 2.4498 -0.2375
H 4.6862 1.2682 -0.9629
H -0.7570 -0.2168 0.8932

CO/C(=N\O)c1ccccn1, C7H8N2O2

Frequencies (harmonic, cm-1): 48, 53, 107, 155, 173, 256, 287, 359, 383, 413, 483, 518, 574, 629, 681, 709, 755, 797, 806, 915, 986, 1005, 1017, 1020, 1062, 1078, 1119, 1144, 1167, 1182, 1227, 1280, 1318, 1380, 1455, 1468, 1491, 1498, 1514, 1522, 1614, 1632, 1649, 3055, 3146, 3176, 3178, 3196, 3214, 3227, 3654
Zero-point energy: 92.6 kcal/mol
Entropy at 298.15 K (vibrations below 60 cm^-1 counted as 60): 414.8 J/(mol K)
Rotational constants (GHz): 2.199, 0.788, 0.615

19
CO/C(=N\O)c1ccccn1
C -0.0411 0.7456 2.4406
O -1.2271 0.2143 1.8346
C -1.0821 -0.5287 0.7121
N -1.8081 -1.5719 0.5375
O -2.6430 -1.8761 1.5926
C -0.1663 -0.1303 -0.3783
C 0.2922 -1.0897 -1.2839
C 1.1130 -0.6772 -2.3195
C 1.4545 0.6675 -2.4106
C 0.9552 1.5411 -1.4552
N 0.1583 1.1637 -0.4518
H 0.2874 1.6307 1.9075
H -0.3191 0.9887 3.4607
H 0.7492 -0.0037 2.4462
H -2.4916 -1.1924 2.2647
H -0.0081 -2.1189 -1.1637
H 1.4834 -1.3909 -3.0411
H 2.0942 1.0337 -3.1997
H 1.1990 2.5946 -1.4926

CO/C(=N/O)c1nnn(C(=O)O)c1[N+](=O)[O-], C5H5N5O6

Frequencies (harmonic, cm-1): 35, 61, 71, 88, 108, 140, 161, 176, 195, 204, 224, 269, 306, 322, 338, 362, 407, 443, 525, 588, 610, 637, 641, 692, 713, 727, 760, 777, 794, 841, 1002, 1023, 1069, 1117, 1185, 1195, 1220, 1235, 1256, 1318, 1369, 1379, 1404, 1418, 1492, 1495, 1497, 1509, 1618, 1633, 1712, 1912, 3058, 3138, 3182, 3660, 3851
Zero-point energy: 84.6 kcal/mol
Entropy at 298.15 K (vibrations below 60 cm^-1 counted as 60): 508.3 J/(mol K)
Rotational constants (GHz): 0.976, 0.398, 0.312

21
CO/C(=N/O)c1nnn(C(=O)O)c1[N+](=O)[O-]
C -1.9480 -0.4756 3.1841
O -0.9905 -0.7947 2.1717
C -1.0482 -0.0430 1.0702
N -1.8897 0.9133 0.9646
O -1.7858 1.5291 -0.2936
C -0.0781 -0.4629 0.0517
N 0.1551 -1.7874 -0.2100
N 1.0436 -1.8854 -1.1376
N 1.4098 -0.6379 -1.5148
C 2.5176 -0.4664 -2.4226
O 3.0131 0.5953 -2.6001
O 2.8783 -1.6087 -2.9756
C 0.7227 0.2678 -0.7816
N 0.8471 1.6988 -0.9572
O 0.6322 2.1335 -2.0712
O 1.1254 2.3325 0.0457
H -1.7609 -1.1811 3.9847
H -1.8078 0.5468 3.5276
H -2.9578 -0.5879 2.7958
H -2.4218 2.2444 -0.2273
H 2.3438 -2.3304 -2.6046